## Electron affinities of radicals, calculated (isolated molecules, 298.15 K, from a machine-learned potential, ±3 kJ/mol)

radical                          anion                             electron affinity (kJ/mol)
[CH2]S(=O)(=O)c1cnccc1Cc1ccccc1  [CH2-]S(=O)(=O)c1cnccc1Cc1ccccc1  253